## Isomers of C10H16F3N5S (calculated, gas phase, 298.15 K, machine-learned potential, ±0.3 kcal/mol)

isomer: ΔH relative to the lowest isomer listed (kcal/mol)
NNCN(CC(F)F)[C@@H]1Nc2[nH]ccc2C[C@@H](F)S1: 0.0
NNCN(CC(F)F)[C@@H]1Nc2[nH]ccc2C[C@H](F)S1: 3.4